Relaxed molecules, computed positions (Å). Atoms in the order of the SMILES, hydrogens last

24
C11H12O
C -3.16 -5.04 1.17
C -2.75 -3.84 0.45
C -2.41 -2.84 -0.14
C -2.02 -1.68 -0.87
C -1.02 -0.86 -0.49
C -0.66 0.31 -1.25
C 0.34 1.18 -0.96
C 1.24 1.07 0.17
C 2.22 1.94 0.48
C 2.56 3.17 -0.25
C 3.11 4.32 0.46
O 3.97 3.48 -0.30
H -3.91 -4.80 1.92
H -2.31 -5.49 1.68
H -3.58 -5.77 0.49
H -2.58 -1.45 -1.77
H -0.47 -1.10 0.41
H -1.25 0.50 -2.14
H 0.48 2.01 -1.63
H 1.12 0.22 0.82
H 2.84 1.75 1.35
H 2.05 3.36 -1.19
H 2.96 5.32 0.05
H 3.24 4.26 1.53

Bonds of each atom but hydrogen, with their lengths:
C1: C2 1.46, H13 1.09, H14 1.09, H15 1.08
C2: C1 1.46, C3 1.21
C3: C2 1.21, C4 1.42
C4: C3 1.42, C5 1.35, H16 1.08
C5: C4 1.35, C6 1.44, H17 1.08
C6: C5 1.44, C7 1.36, H18 1.08
C7: C6 1.36, C8 1.45, H19 1.08
C8: C7 1.45, C9 1.35, H20 1.08
C9: C8 1.35, C10 1.47, H21 1.09
C10: C9 1.47, C11 1.46, O12 1.44, H22 1.09
C11: C10 1.46, O12 1.42, H23 1.09, H24 1.08
O12: C10 1.44, C11 1.42

Double bonds: C4=C5, C6=C7, C8=C9
Triple bond: C2#C3

C4=C5 E: C3 and C6 on opposite sides
C6=C7 Z: C5 and C8 on the same side
C8=C9 Z: C7 and C10 on the same side

SMILES: CC#C/C=C/C=C\C=C/[C@H]1CO1

---

27
C9H16S2
C 1.08 -3.69 0.70
C 0.68 -2.68 1.68
C 0.36 -1.84 2.48
C -0.07 -0.80 3.40
S -0.15 0.86 2.64
S -1.59 0.62 1.23
C -0.65 0.14 -0.26
C -0.28 1.29 -1.21
C 0.50 0.67 -2.37
C -1.54 1.96 -1.75
C 0.60 2.32 -0.51
H 0.54 -4.62 0.87
H 2.14 -3.90 0.76
H 0.85 -3.35 -0.31
H 0.64 -0.68 4.22
H -1.04 -1.02 3.83
H 0.23 -0.39 0.08
H -1.30 -0.57 -0.79
H 0.78 1.43 -3.09
H 1.42 0.19 -2.01
H -0.09 -0.09 -2.89
H -2.17 1.24 -2.28
H -1.27 2.75 -2.45
H -2.12 2.40 -0.95
H 0.05 2.80 0.30
H 1.49 1.86 -0.09
H 0.90 3.09 -1.22

Bonds of each atom but hydrogen, with their lengths:
C1: C2 1.46, H12 1.09, H13 1.08, H14 1.09
C2: C1 1.46, C3 1.20
C3: C2 1.20, C4 1.45
C4: C3 1.45, S5 1.83, H15 1.09, H16 1.08
S5: C4 1.83, S6 2.03
S6: S5 2.03, C7 1.83
C7: S6 1.83, C8 1.54, H17 1.08, H18 1.10
C8: C7 1.54, C9 1.53, C10 1.53, C11 1.52
C9: C8 1.53, H19 1.08, H20 1.10, H21 1.09
C10: C8 1.53, H22 1.09, H23 1.09, H24 1.08
C11: C8 1.52, H25 1.09, H26 1.09, H27 1.09

Triple bond: C2#C3

SMILES: CC#CCSSCC(C)(C)C

---

24
C9H14O
C -0.52 -2.96 -0.86
C -0.31 -3.20 0.43
C 0.00 -2.15 1.47
C -0.19 -0.75 1.00
C 0.80 0.14 0.87
C 0.67 1.53 0.43
C 1.76 2.31 0.37
C -0.67 2.05 -0.01
C -1.00 1.60 -1.44
O -0.08 2.13 -2.38
H -0.73 -3.77 -1.55
H -0.48 -1.96 -1.27
H -0.35 -4.22 0.80
H -0.65 -2.33 2.34
H 1.02 -2.29 1.82
H -1.21 -0.46 0.74
H 1.81 -0.18 1.13
H 2.73 1.93 0.66
H 1.70 3.34 0.06
H -0.66 3.13 0.01
H -1.46 1.70 0.66
H -1.97 1.99 -1.73
H -1.03 0.51 -1.50
H 0.80 1.91 -2.07

Bonds of each atom but hydrogen, with their lengths:
C1: C2 1.33, H11 1.08, H12 1.08
C2: C1 1.33, C3 1.51, H13 1.09
C3: C2 1.51, C4 1.49, H14 1.10, H15 1.09
C4: C3 1.49, C5 1.34, H16 1.09
C5: C4 1.34, C6 1.46, H17 1.09
C6: C5 1.46, C7 1.34, C8 1.50
C7: C6 1.34, H18 1.08, H19 1.08
C8: C6 1.50, C9 1.54, H20 1.08, H21 1.09
C9: C8 1.54, O10 1.42, H22 1.08, H23 1.09
O10: C9 1.42, H24 0.96

Double bonds: C1=C2, C4=C5, C6=C7

C4=C5 E: C3 and C6 on opposite sides

SMILES: C=CC/C=C/C(=C)CCO

---

17
C5H8O3S
C 3.08 0.80 -0.14
O 1.76 0.51 -0.61
C 1.41 -0.78 -0.50
O 2.14 -1.65 -0.12
C -0.02 -0.97 -0.93
C -0.97 -0.37 0.08
O -0.68 -0.20 1.24
S -2.56 0.01 -0.59
C -3.36 0.56 0.93
H 3.21 1.87 -0.27
H 3.18 0.53 0.90
H 3.82 0.25 -0.73
H -0.22 -2.04 -1.00
H -0.19 -0.52 -1.91
H -3.37 -0.25 1.65
H -2.84 1.41 1.34
H -4.38 0.83 0.65

Bonds of each atom but hydrogen, with their lengths:
C1: O2 1.43, H10 1.09, H11 1.08, H12 1.09
O2: C1 1.43, C3 1.34
C3: O2 1.34, O4 1.20, C5 1.51
O4: C3 1.20
C5: C3 1.51, C6 1.51, H13 1.09, H14 1.09
C6: C5 1.51, O7 1.21, S8 1.77
O7: C6 1.21
S8: C6 1.77, C9 1.80
C9: S8 1.80, H15 1.08, H16 1.08, H17 1.09

Double bonds: C3=O4, C6=O7

SMILES: COC(=O)CC(=O)SC